## Bonds broken and formed (computed, isolated molecules, 298.15 K, bond dissociation enthalpies in kJ/mol, ±2 kJ/mol)

NCCC=C=CCF + CCl -> CC=C=CCCN + FCCl: ΔH -1.5 kJ/mol
  broken: C-C in NCCC=C=CCF 336.6, C-Cl in CCl 349.7
  formed: C-C in CC=C=CCCN 332.7, C-Cl in FCCl 355.1

NCCC(O)F + C -> CCC(O)F + CN: ΔH 34.5 kJ/mol
  broken: C-C in NCCC(O)F 368.6, C-H in C 438.0
  formed: C-C in CCC(O)F 384.3, C-H in CN 387.8